Bond strengths, computed (gas phase, 298.15 K, ±0.5 kcal/mol)

**[N-]=[N+]=CCc1ccco1**

| bond | radicals formed | bond dissociation enthalpy (kcal/mol) |
| --- | --- | --- |
| C-C | [CH]=[N+]=[N-] + [CH2]c1ccco1 | 69.9 |
| C-C | [CH2]C=[N+]=[N-] + [c]1ccco1 | 92.9 |
| C-H | [N-]=[N+]=[C]Cc1ccco1 + [H] | 95.7 |
| C-H | [N-]=[N+]=C[CH]c1ccco1 + [H] | 72.8 |
| C-H | [N-]=[N+]=CCc1[c]cco1 + [H] | 119.9 |
| C-H | [N-]=[N+]=CCc1c[c]co1 + [H] | 119.8 |
| C-H | [N-]=[N+]=CCc1cc[c]o1 + [H] | 119.9 |

**C=C(C)C(=O)C=CC(O)C(=C)C**

| bond | radicals formed | bond dissociation enthalpy (kcal/mol) |
| --- | --- | --- |
| C-C | C=[C]C(=O)C=CC(O)C(=C)C + [CH3] | 98.6 |
| C-C | C=[C]C + C=C(C)C(O)C=C[C]=O | 92.4 |
| C-C | C=C(C)[C]=O + [CH]=CC(O)C(=C)C | 95.9 |
| C-C | [CH]=CC(=O)C(=C)C + C=C(C)[CH]O | 84.8 |
| C-O | C=C(C)[CH]C=CC(=O)C(=C)C + [OH] | 73.3 |
| C-C | C=C(C)C(=O)C=C[CH]O + C=[C]C | 76.6 |
| C-C | C=[C]C(O)C=CC(=O)C(=C)C + [CH3] | 101.3 |
| C-H | [CH]=C(C)C(=O)C=CC(O)C(=C)C + [H] | 110.6 |
| C-H | [CH2]C(=C)C(=O)C=CC(O)C(=C)C + [H] | 89.2 |
| C-H | C=C(C)C(=O)[C]=CC(O)C(=C)C + [H] | 106.6 |
| C-H | C=C(C)C(=O)C=[C]C(O)C(=C)C + [H] | 107.0 |
| C-H | C=C(C)[C](O)C=CC(=O)C(=C)C + [H] | 63.6 |
| O-H | C=C(C)C(=O)C=CC([O])C(=C)C + [H] | 106.6 |
| C-H | [CH]=C(C)C(O)C=CC(=O)C(=C)C + [H] | 111.5 |
| C-H | [CH2]C(=C)C(O)C=CC(=O)C(=C)C + [H] | 88.6 |

**C=CN1CCC(OC(C)=O)CC1=O**

| bond | radicals formed | bond dissociation enthalpy (kcal/mol) |
| --- | --- | --- |
| C-N | [CH]=C + CC(=O)OC1CC[N]C(=O)C1 | 107.8 |
| C-O | C=CN1CC[CH]CC1=O + CC([O])=O | 90.2 |
| C-O | C=CN1CCC([O])CC1=O + C[C]=O | 101.3 |
| C-C | C=CN1CCC(O[C]=O)CC1=O + [CH3] | 94.6 |
| C-H | [CH]=CN1CCC(OC(C)=O)CC1=O + [H] | 111.8 |
| C-H | C=[C]N1CCC(OC(C)=O)CC1=O + [H] | 112.2 |
| C-H | C=CN1[CH]CC(OC(C)=O)CC1=O + [H] | 93.1 |
| C-H | C=CN1C[CH]C(OC(C)=O)CC1=O + [H] | 100.1 |
| C-H | C=CN1CC[C](OC(C)=O)CC1=O + [H] | 99.9 |
| C-H | [CH2]C(=O)OC1CCN(C=C)C(=O)C1 + [H] | 99.0 |
| C-H | C=CN1CCC(OC(C)=O)[CH]C1=O + [H] | 94.9 |

**COC(=O)c1c[nH]c(=O)nc1N**

| bond | radicals formed | bond dissociation enthalpy (kcal/mol) |
| --- | --- | --- |
| C-O | [CH3] + Nc1nc(=O)[nH]cc1C([O])=O | 90.3 |
| C-O | C[O] + Nc1nc(=O)[nH]cc1[C]=O | 100.1 |
| C-C | CO[C]=O + Nc1[c]c[nH]c(=O)n1 | 116.0 |
| C-N | COC(=O)c1[c]nc(=O)[nH]c1 + [NH2] | 112.0 |
| C-H | [CH2]OC(=O)c1c[nH]c(=O)nc1N + [H] | 99.6 |
| C-H | COC(=O)c1[c][nH]c(=O)nc1N + [H] | 112.6 |
| N-H | COC(=O)C1=C[N]C(=O)N=C1N + [H] | 106.3 |
| N-H | COC(=O)c1c[nH]c(=O)nc1[NH] + [H] | 114.0 |